Calculated conformers (gas phase, atoms numbered as in the SMILES, hydrogens last, ±0.4 kJ/mol)

N[C@]12CCCC[C@]1(OC(F)(F)F)O2:

| conformer | shape | relative energy (kJ/mol) |
| --- | --- | --- |
| 1 | H14-N1-C2-C3 -54°; C6-C7-O8-C9 -74°; C7-O8-C9-F10 -157° | 0.0 |
| 2 | H14-N1-C2-C3 -54°; C6-C7-O8-C9 -101°; C7-O8-C9-F10 159° | 1.3 |
| 3 | H14-N1-C2-C3 -55°; C6-C7-O8-C9 -98°; C7-O8-C9-F10 164° | 6.8 |
| 4 | H14-N1-C2-C3 161°; C6-C7-O8-C9 -95°; C7-O8-C9-F10 170° | 11.0 |

Cn1nnc(S(C)(=O)=O)n1:

| conformer | shape | relative energy (kJ/mol) |
| --- | --- | --- |
| 1 | N4-C5-S6-C7 -9° | 0.0 |
| 2 | N4-C5-S6-C7 172° | 5.5 |

FC(F)(F)O/C=C/CS:

| conformer | shape | relative energy (kJ/mol) |
| --- | --- | --- |
| 1 | F1-C2-O5-C6 60°; C2-O5-C6-C7 -176°; C6-C7-C8-S9 -118°; C7-C8-S9-H14 58° | 0.0 |
| 2 | F1-C2-O5-C6 -61°; C2-O5-C6-C7 176°; C6-C7-C8-S9 -3°; C7-C8-S9-H14 -68° | 3.3 |
| 3 | F1-C2-O5-C6 61°; C2-O5-C6-C7 -177°; C6-C7-C8-S9 -114°; C7-C8-S9-H14 -66° | 4.1 |
| 4 | F1-C2-O5-C6 -180°; C2-O5-C6-C7 180°; C6-C7-C8-S9 -112°; C7-C8-S9-H14 -164° | 4.4 |
| 5 | F1-C2-O5-C6 -180°; C2-O5-C6-C7 0°; C6-C7-C8-S9 118°; C7-C8-S9-H14 -58° | 4.7 |

FC(F)(F)O/C=C\CS:

| conformer | shape | relative energy (kJ/mol) |
| --- | --- | --- |
| 1 | F1-C2-O5-C6 60°; C2-O5-C6-C7 179°; C6-C7-C8-S9 -116°; C7-C8-S9-H14 61° | 0.0 |
| 2 | F1-C2-O5-C6 180°; C2-O5-C6-C7 172°; C6-C7-C8-S9 -113°; C7-C8-S9-H14 -66° | 3.7 |
| 3 | F1-C2-O5-C6 179°; C2-O5-C6-C7 175°; C6-C7-C8-S9 -114°; C7-C8-S9-H14 -167° | 4.8 |
| 4 | F1-C2-O5-C6 55°; C2-O5-C6-C7 5°; C6-C7-C8-S9 -111°; C7-C8-S9-H14 63° | 21.5 |
| 5 | F1-C2-O5-C6 -179°; C2-O5-C6-C7 -2°; C6-C7-C8-S9 -112°; C7-C8-S9-H14 -63° | 26.4 |